**Conformers (calculated, isolated molecules, atoms numbered as in the SMILES, hydrogens last, ±0.1 kcal/mol)**

C[C@@H]1CCC[C@H](P(C)C)[C@H](COc2cccnc2S(C)(=O)=O)OC1

| conformer | shape | energy above the lowest (kcal/mol) |
| --- | --- | --- |
| 1 | C5-C6-P7-C8 71°; C6-C10-C11-O12 174°; C10-C11-O12-C13 79°; C11-O12-C13-C14 51°; N17-C18-S19-C20 0° | 0.00 |
| 2 | C5-C6-P7-C8 58°; C6-C10-C11-O12 164°; C10-C11-O12-C13 85°; C11-O12-C13-C14 26°; N17-C18-S19-C20 118° | 0.30 |
| 3 | C5-C6-P7-C8 165°; C6-C10-C11-O12 -66°; C10-C11-O12-C13 179°; C11-O12-C13-C14 -7°; N17-C18-S19-C20 118° | 0.86 |
| 4 | C5-C6-P7-C8 -42°; C6-C10-C11-O12 171°; C10-C11-O12-C13 -172°; C11-O12-C13-C14 1°; N17-C18-S19-C20 -111° | 1.64 |
| 5 | C5-C6-P7-C8 67°; C6-C10-C11-O12 -178°; C10-C11-O12-C13 -75°; C11-O12-C13-C14 -18°; N17-C18-S19-C20 119° | 2.01 |

C[C@@H]1CCC[C@@H](P(C)C)C[C@@]([C@@H](O)[C@H]2CCCN[C@@H]2C)(N(C)C)C1

| conformer | shape | energy above the lowest (kcal/mol) |
| --- | --- | --- |
| 1 | C5-C6-P7-C8 -66°; C10-C11-C12-O13 -164°; C11-C12-O13-H45 106°; C11-C12-C14-C15 160°; C10-C11-N21-C22 -47°; C12 on C14 axial; C20 on C19 axial; hydrogen bond O13-H···N18 1.87 Å | 0.00 |
| 2 | C5-C6-P7-C8 -61°; C10-C11-C12-O13 -81°; C11-C12-O13-H45 -146°; C11-C12-C14-C15 65°; C10-C11-N21-C22 166°; C12 on C14 axial; C20 on C19 axial | 0.61 |
| 3 | C5-C6-P7-C8 -64°; C10-C11-C12-O13 -82°; C11-C12-O13-H45 70°; C11-C12-C14-C15 52°; C10-C11-N21-C22 166°; C12 on C14 axial; C20 on C19 axial | 1.76 |
| 4 | C5-C6-P7-C8 -48°; C10-C11-C12-O13 -70°; C11-C12-O13-H45 89°; C11-C12-C14-C15 33°; C10-C11-N21-C22 24°; C12 on C14 equatorial; C20 on C19 equatorial | 2.33 |
| 5 | C5-C6-P7-C8 -70°; C10-C11-C12-O13 41°; C11-C12-O13-H45 75°; C11-C12-C14-C15 56°; C10-C11-N21-C22 -66°; C12 on C14 axial; C20 on C19 axial | 3.94 |

C[C@@H]1CCC[C@H]([P@](C)C[Si](C)(C)C)CO1

| conformer | shape | energy above the lowest (kcal/mol) |
| --- | --- | --- |
| 1 | C5-C6-P7-C8 162°; C6-P7-C9-Si10 -175°; P7-C9-Si10-C11 -176° | 0.00 |
| 2 | C5-C6-P7-C8 46°; C6-P7-C9-Si10 176°; P7-C9-Si10-C11 164° | 0.77 |
| 3 | C5-C6-P7-C8 66°; C6-P7-C9-Si10 -78°; P7-C9-Si10-C11 -29° | 1.21 |
| 4 | C5-C6-P7-C8 -79°; C6-P7-C9-Si10 -165°; P7-C9-Si10-C11 -173° | 1.64 |
| 5 | C5-C6-P7-C8 162°; C6-P7-C9-Si10 61°; P7-C9-Si10-C11 77° | 1.74 |

C[C@@H]1CCC[C@H](S(=O)(=O)Nc2ccc3nn[nH]c3c2)C1

| conformer | shape | energy above the lowest (kcal/mol) |
| --- | --- | --- |
| 1 | C5-C6-S7-O8 -71°; C6-S7-N10-C11 -54°; S7-N10-C11-C12 132°; C1 on C2 equatorial; S7 on C6 equatorial | 0.00 |
| 2 | C5-C6-S7-O8 178°; C6-S7-N10-C11 67°; S7-N10-C11-C12 -129°; C1 on C2 equatorial; S7 on C6 equatorial | 0.71 |
| 3 | C5-C6-S7-O8 -51°; C6-S7-N10-C11 52°; S7-N10-C11-C12 51°; C1 on C2 equatorial; S7 on C6 equatorial | 1.18 |
| 4 | C5-C6-S7-O8 174°; C6-S7-N10-C11 -72°; S7-N10-C11-C12 135°; C1 on C2 equatorial; S7 on C6 equatorial | 1.26 |
| 5 | C5-C6-S7-O8 61°; C6-S7-N10-C11 -97°; S7-N10-C11-C12 -94°; C1 on C2 equatorial; S7 on C6 equatorial | 3.60 |

C[C@@H]1CCC[C@@H](S)[C@H](C(=O)O)C1

| conformer | shape | energy above the lowest (kcal/mol) |
| --- | --- | --- |
| 1 | C5-C6-S7-H24 -170°; C6-C8-C9-O10 -19°; C8-C9-O11-H26 178° | 0.00 |
| 2 | C5-C6-S7-H24 60°; C6-C8-C9-O10 -35°; C8-C9-O11-H26 177° | 0.27 |
| 3 | C5-C6-S7-H24 69°; C6-C8-C9-O10 136°; C8-C9-O11-H26 -178° | 1.34 |
| 4 | C5-C6-S7-H24 -64°; C6-C8-C9-O10 -62°; C8-C9-O11-H26 -180° | 2.74 |

C[C@@H]1CCC[C@H](S)[C@@H](C(=O)O)C1

| conformer | shape | energy above the lowest (kcal/mol) |
| --- | --- | --- |
| 1 | C5-C6-S7-H24 164°; C6-C8-C9-O10 36°; C8-C9-O11-H26 -176° | 0.00 |
| 2 | C5-C6-S7-H24 70°; C6-C8-C9-O10 38°; C8-C9-O11-H26 -177° | 0.41 |
| 3 | C5-C6-S7-H24 -62°; C6-C8-C9-O10 -127°; C8-C9-O11-H26 180° | 0.98 |
| 4 | C5-C6-S7-H24 -66°; C6-C8-C9-O10 -137°; C8-C9-O11-H26 178° | 1.36 |
| 5 | C5-C6-S7-H24 -51°; C6-C8-C9-O10 -4°; C8-C9-O11-H26 177° | 1.65 |